## Conformers of CN[C@]1(CC(=O)[C@@H]2CCC[C@H](Cl)[C@@]2(C)OC)[C@H](C(=O)OC)[C@@]1(Cl)Br, calculated (isolated molecules, atoms numbered as in the SMILES, hydrogens last, ±0.4 kJ/mol)

conformer	shape	energy above the lowest (kJ/mol)
1	C1-N2-C3-C4 -71°; N2-C3-C4-C5 -66°; C3-C4-C5-O6 -38°; C4-C5-C7-C8 -155°; C11-C13-O15-C16 44°; C5 on C7 equatorial; Cl12 on C11 equatorial; C14 on C13 axial; O15 on C13 equatorial; hydrogen bond N2-H···O19 2.04 Å	0.00
2	C1-N2-C3-C4 -71°; N2-C3-C4-C5 -68°; C3-C4-C5-O6 -87°; C4-C5-C7-C8 -138°; C11-C13-O15-C16 -97°; C5 on C7 equatorial; Cl12 on C11 equatorial; C14 on C13 axial; O15 on C13 equatorial	7.67
3	C1-N2-C3-C4 46°; N2-C3-C4-C5 65°; C3-C4-C5-O6 0°; C4-C5-C7-C8 -129°; C11-C13-O15-C16 -92°; C5 on C7 equatorial; Cl12 on C11 equatorial; C14 on C13 axial; O15 on C13 equatorial	12.57
4	C1-N2-C3-C4 -69°; N2-C3-C4-C5 -112°; C3-C4-C5-O6 66°; C4-C5-C7-C8 -80°; C11-C13-O15-C16 -105°; C5 on C7 equatorial; Cl12 on C11 equatorial; C14 on C13 axial; O15 on C13 equatorial; hydrogen bond N2-H···O19 2.03 Å	15.33
5	C1-N2-C3-C4 -75°; N2-C3-C4-C5 58°; C3-C4-C5-O6 -111°; C4-C5-C7-C8 -141°; C11-C13-O15-C16 -99°; C5 on C7 equatorial; Cl12 on C11 equatorial; C14 on C13 axial; O15 on C13 equatorial	24.21